Computed conformers (isolated molecules, atoms numbered as in the SMILES, hydrogens last, from a machine-learned potential, ±0.1 kcal/mol)

**CC(C)(CBr)Cc1ccccc1**

conformer: shape, ΔE (kcal/mol)
- 1: C1-C2-C4-Br5 59°; C1-C2-C6-C7 178°; C2-C6-C7-C8 -91°, 0.00
- 2: C1-C2-C4-Br5 -179°; C1-C2-C6-C7 61°; C2-C6-C7-C8 -91°, 1.08
- 3: C1-C2-C4-Br5 -61°; C1-C2-C6-C7 -178°; C2-C6-C7-C8 94°, 1.29
- 4: C1-C2-C4-Br5 61°; C1-C2-C6-C7 -61°; C2-C6-C7-C8 -90°, 1.31

**CC(C)(CBr)[N+](=O)[O-]**

- 1: C1-C2-C4-Br5 58°; C1-C2-N6-O7 -172°, 0.00
- 2: C1-C2-C4-Br5 -64°; C1-C2-N6-O7 -30°, 0.82

**CC(C)(CC#N)C1CC1**

- 1: C1-C2-C4-C5 60°; C1-C2-C7-C8 -86°, 0.00
- 2: C1-C2-C4-C5 180°; C1-C2-C7-C8 43°, 0.03
- 3: C1-C2-C4-C5 60°; C1-C2-C7-C8 157°, 0.86
- 4: C1-C2-C4-C5 165°; C1-C2-C7-C8 70°, 1.49

**CC(C)(CC#N)[N+](=O)[O-]**

- 1: C1-C2-C4-C5 -63°; C1-C2-N7-O8 -119°, 0.00
- 2: C1-C2-C4-C5 -63°; C1-C2-N7-O8 -28°, 0.89
- 3: C1-C2-C4-C5 -55°; C1-C2-N7-O8 163°, 0.96

**CC(C)(CC(=O)O)C(N)=O**

- 1: C1-C2-C4-C5 47°; C2-C4-C5-O6 -107°; C4-C5-O7-H19 -4°; C1-C2-C8-N9 56°; C2-C8-N9-H20 -4°; hydrogen bond O7-H···O10 1.77 Å, 0.00
- 2: C1-C2-C4-C5 -165°; C2-C4-C5-O6 -17°; C4-C5-O7-H19 178°; C1-C2-C8-N9 175°; C2-C8-N9-H20 12°; hydrogen bond N9-H···O6 1.95 Å, 0.42
- 3: C1-C2-C4-C5 -54°; C2-C4-C5-O6 -75°; C4-C5-O7-H19 -179°; C1-C2-C8-N9 107°; C2-C8-N9-H20 -180°, 1.86
- 4: C1-C2-C4-C5 -68°; C2-C4-C5-O6 74°; C4-C5-O7-H19 180°; C1-C2-C8-N9 64°; C2-C8-N9-H20 -11°, 2.31
- 5: C1-C2-C4-C5 54°; C2-C4-C5-O6 -75°; C4-C5-O7-H19 -180°; C1-C2-C8-N9 -132°; C2-C8-N9-H20 176°, 2.44

**CC(C)(CC(=O)O)C1CC1**

- 1: C1-C2-C4-C5 173°; C2-C4-C5-O6 74°; C4-C5-O7-H19 179°; C1-C2-C8-C9 81°, 0.00
- 2: C1-C2-C4-C5 178°; C2-C4-C5-O6 10°; C4-C5-O7-H19 -179°; C1-C2-C8-C9 -47°, 0.47
- 3: C1-C2-C4-C5 -53°; C2-C4-C5-O6 -76°; C4-C5-O7-H19 -179°; C1-C2-C8-C9 89°, 0.49
- 4: C1-C2-C4-C5 -54°; C2-C4-C5-O6 -76°; C4-C5-O7-H19 -179°; C1-C2-C8-C9 -34°, 0.55
- 5: C1-C2-C4-C5 -170°; C2-C4-C5-O6 -75°; C4-C5-O7-H19 -179°; C1-C2-C8-C9 -32°, 0.66